# Geometry (computed, gas phase, Å, at the energy minimum)

## NCCC(=O)C[C@@H](O)c1ccco1, C9H13NO3

26
C9H13NO3
N 0.951 -2.407 -2.786
C -0.160 -1.467 -2.660
C -0.703 -1.495 -1.245
C 0.277 -0.994 -0.217
O 1.346 -0.503 -0.532
C -0.122 -1.130 1.235
C 0.416 0.010 2.102
O 1.823 0.014 2.166
C -0.087 1.338 1.621
C 0.502 2.549 1.481
C -0.510 3.429 0.973
C -1.631 2.683 0.846
O -1.395 1.396 1.234
H 1.770 -2.013 -2.340
H 1.185 -2.543 -3.759
H 0.111 -0.438 -2.915
H -0.950 -1.779 -3.342
H -0.994 -2.511 -0.967
H -1.599 -0.874 -1.149
H -1.206 -1.194 1.318
H 0.296 -2.070 1.603
H 0.070 -0.153 3.124
H 2.124 0.001 1.248
H 1.526 2.777 1.711
H -0.412 4.473 0.737
H -2.629 2.896 0.512

Rotational constants (GHz): 1.306, 0.498, 0.431

## NCCC(=O)C[C@@H](O)c1ccncc1, C10H14N2O2

28
C10H14N2O2
N 2.510 1.792 1.207
C 2.580 2.570 -0.042
C 1.278 2.415 -0.811
C 1.157 1.007 -1.371
O 2.100 0.488 -1.930
C -0.129 0.242 -1.169
C 0.009 -0.639 0.089
O 0.167 0.145 1.248
C -1.213 -1.505 0.243
C -2.159 -1.268 1.231
C -3.279 -2.091 1.296
N -3.510 -3.109 0.465
C -2.589 -3.330 -0.479
C -1.441 -2.566 -0.630
H 2.127 2.362 1.951
H 3.434 1.516 1.505
H 2.787 3.626 0.140
H 3.386 2.169 -0.651
H 0.423 2.649 -0.177
H 1.261 3.101 -1.661
H -0.290 -0.393 -2.038
H -0.981 0.908 -1.032
H 0.879 -1.289 -0.058
H 1.051 0.560 1.232
H -2.017 -0.467 1.940
H -4.028 -1.925 2.059
H -2.780 -4.162 -1.144
H -0.732 -2.805 -1.412

Rotational constants (GHz): 1.748, 0.330, 0.298

## Nc1ccc([C@@H](O)CC(=O)Cc2ccco2)cc1, C14H15NO3

33
C14H15NO3
N 0.614 -2.845 2.631
C 0.181 -1.580 2.214
C -1.161 -1.350 1.915
C -1.566 -0.125 1.402
C -0.646 0.895 1.172
C -1.074 2.188 0.525
O -0.426 3.321 1.096
C -0.706 2.214 -0.952
C -1.471 1.176 -1.745
O -2.643 0.955 -1.537
C -0.712 0.436 -2.835
C 0.405 -0.375 -2.283
C 1.752 -0.351 -2.450
C 2.278 -1.406 -1.636
C 1.210 -1.980 -1.033
O 0.059 -1.366 -1.415
C 0.694 0.665 1.485
C 1.104 -0.553 2.004
H -0.098 -3.389 3.090
H 1.458 -2.826 3.180
H -1.886 -2.139 2.069
H -2.607 0.033 1.151
H -2.159 2.284 0.610
H -0.571 3.291 2.044
H 0.370 2.073 -1.065
H -0.963 3.194 -1.362
H -0.287 1.167 -3.525
H -1.426 -0.188 -3.372
H 2.298 0.328 -3.082
H 3.308 -1.692 -1.516
H 1.101 -2.782 -0.325
H 1.421 1.449 1.317
H 2.150 -0.722 2.227

Rotational constants (GHz): 0.511, 0.437, 0.309

## Nc1ccc(CC(=O)C[C@@H](O)CC(=O)O)cc1, C12H15NO4

32
C12H15NO4
N -1.751 -1.736 2.596
C -1.835 -0.777 1.569
C -1.582 0.564 1.843
C -1.414 1.466 0.802
C -1.500 1.057 -0.526
C -1.016 1.940 -1.647
C 0.325 1.407 -2.124
O 0.517 1.121 -3.290
C 1.395 1.140 -1.086
C 1.779 -0.345 -1.127
O 2.571 -0.623 -2.265
C 2.589 -0.765 0.097
C 1.702 -0.838 1.312
O 1.570 0.041 2.128
O 1.022 -1.994 1.361
C -1.849 -0.269 -0.787
C -2.020 -1.178 0.246
H -1.957 -1.364 3.510
H -2.304 -2.562 2.423
H -1.439 0.887 2.865
H -1.156 2.492 1.030
H -1.693 1.960 -2.499
H -0.874 2.960 -1.283
H 1.064 1.423 -0.088
H 2.285 1.719 -1.341
H 0.865 -0.949 -1.153
H 2.119 -0.221 -3.017
H 3.390 -0.054 0.281
H 3.009 -1.748 -0.108
H 0.355 -1.933 2.068
H -1.936 -0.607 -1.812
H -2.231 -2.216 0.024

Rotational constants (GHz): 0.629, 0.449, 0.323

## Nc1ccc(CC(=O)C[C@@H](O)CF)cc1, C11H14FNO2

29
C11H14FNO2
N -2.155 3.792 -1.619
C -1.912 2.591 -0.952
C -1.475 2.590 0.375
C -1.291 1.397 1.055
C -1.541 0.170 0.439
C -1.294 -1.119 1.186
C 0.192 -1.283 1.415
O 0.693 -1.048 2.499
C 1.022 -1.715 0.230
C 2.506 -1.463 0.432
O 3.027 -2.214 1.509
C 3.313 -1.887 -0.774
F 2.905 -1.159 -1.883
C -1.975 0.176 -0.884
C -2.162 1.367 -1.574
H -1.621 4.572 -1.273
H -2.097 3.727 -2.621
H -1.283 3.531 0.874
H -0.943 1.416 2.081
H -1.786 -1.113 2.157
H -1.667 -1.960 0.600
H 0.848 -2.787 0.083
H 0.661 -1.204 -0.664
H 2.662 -0.391 0.597
H 2.529 -1.932 2.285
H 3.159 -2.945 -0.984
H 4.370 -1.697 -0.605
H -2.173 -0.762 -1.386
H -2.509 1.349 -2.599

Rotational constants (GHz): 0.926, 0.308, 0.264